Isomers, computed (gas phase, 298.15 K)

**C6H6FNO2S (±0.5 kcal/mol)**

| isomer | relative enthalpy (kcal/mol) |
| --- | --- |
| NS(=O)(=O)c1ccc(F)cc1 | 0.0 |
| CS(=O)(=O)c1cc(F)ccn1 | 10.3 |

**C10H12F3N7O2 (±0.9 kcal/mol)**

| isomer | relative enthalpy (kcal/mol) |
| --- | --- |
| CC(=O)c1nc(NC(F)(F)F)nn1CCCc1nnc(N)o1 | 0.0 |
| O=C(O)C[C@H](CCCn1ccnn1)n1nnc(C(F)(F)F)n1 | 35.8 |

**C13H16F2N6O (±0.3 kcal/mol)**

| isomer | relative enthalpy (kcal/mol) |
| --- | --- |
| NC[C@]1(C(F)F)CN[C@H](Nc2ncnc3cnccc23)OC1 | 0.0 |
| NC[C@]1(C(F)F)CN[C@@H](Nc2ncnc3cnccc23)OC1 | 0.4 |

**C10H21N3OSSi (±0.3 kcal/mol)**

| isomer | relative enthalpy (kcal/mol) |
| --- | --- |
| COC[C@H](C)C[Si@@](C)(CCN)c1cnsn1 | 0.0 |
| COC[C@H](C)C[Si@](C)(CCN)c1cnsn1 | 0.9 |

**C12H24O3S2 (±0.3 kcal/mol)**

| isomer | relative enthalpy (kcal/mol) |
| --- | --- |
| CC[C@]1(C)CCCC[C@@]1(SCCO)S(C)(=O)=O | 0.0 |
| CC[C@]1(C)CCCC[C@]1(SCCO)S(C)(=O)=O | 0.8 |

**C5H10N4O2Si (±0.5 kcal/mol)**

| isomer | relative enthalpy (kcal/mol) |
| --- | --- |
| C[Si](C)(C)NC(=O)c1nnon1 | 0.0 |
| C[Si](C)(C)/C(=N\O)c1nnno1 | 53.1 |

**C7H12BO3P (±0.5 kcal/mol)**

| isomer | relative enthalpy (kcal/mol) |
| --- | --- |
| C=C/C=C(\B(O)O)C(=O)P(C)C | 0.0 |
| C=C/C=C(/C(=O)B(O)O)P(C)C | 8.8 |

**C11H20N2O2S (±0.3 kcal/mol)**

| isomer | relative enthalpy (kcal/mol) |
| --- | --- |
| NS(=O)(=O)[C@H]1CC[C@H]2[C@@H]3CCN[C@@H]3[C@@H]2CC1 | 0.0 |
| NS(=O)(=O)[C@H]1CC[C@H]2[C@H](CC1)[C@H]1NCC[C@H]21 | 21.9 |
| NS(=O)(=O)[C@H]1CC[C@H]2[C@@H]3CCN[C@H]3[C@H]2CC1 | 24.9 |
| NS(=O)(=O)[C@H]1CC[C@H]2[C@H]3CCN[C@@H]3[C@@H]2CC1 | 38.1 |